Interaction energies of CS[C@@H](C)CN and CC(N)=O (acetamide), N···H, computed (isolated molecules, molecules kept rigid in the shapes that they have in contact, zero with the same shapes far apart, machine-learned potential, ±0.1 kcal/mol)

| distance (Å) | energy (kcal/mol) |
| --- | --- |
| 1.66 | -3.8 |
| 1.86 | -7.0 |
| 2.06 | -7.7 |
| 2.26 | -7.3 |
| 2.46 | -6.5 |
| 2.76 | -5.1 |
| 3.06 | -3.8 |
| 3.56 | -2.3 |
| 4.06 | -1.4 |
| 5.06 | -0.6 |
| 6.06 | -0.3 |
| 8.06 | -0.1 |